**Proton affinities, calculated (gas phase, 298.15 K, ±2 kJ/mol)**

**CS(=O)(=O)C(Cl)Cl**

ion formed,atom,proton affinity (kJ/mol)
CS(=O)(=[OH+])C(Cl)Cl,O,767

**CCCC(C(=O)O)[Si](C)(C)C**

ion formed,atom,proton affinity (kJ/mol)
CCCC(C(O)=[OH+])[Si](C)(C)C,O,857

**COC(=O)COC(=O)CC(N)=O**

ion formed,atom,proton affinity (kJ/mol)
COC(=O)COC(=O)CC(N)=[OH+],O,913

**C#CCC1CCC(B(O)O)C1**

ion formed,atom,proton affinity (kJ/mol)
C#CCC1CCC(B(O)[OH2+])C1,O,795

**CCCNCc1ccccc1**

ion formed,atom,proton affinity (kJ/mol)
CCC[NH2+]Cc1ccccc1,N,965

**C#CC1CCCCC1OC**

ion formed,atom,proton affinity (kJ/mol)
C#CC1CCCCC1[OH+]C,O,853